Effects of one substituent (computed, gas phase):

Length of the C-C bond:

substituent,molecule,length of the C-C bond (Å)
bromo,COC(=O)CC(=O)Br,1.506
acetyl,COC(=O)CC(=O)C(C)=O,1.508
cyanomethyl,COC(=O)CC(=O)CC#N,1.511
phenyl,COC(=O)CC(=O)c1ccccc1,1.521
hydroxy,COC(=O)CC(=O)O,1.525

substituent,molecule,length of the C-C bond (Å)
trimethylsilyl,C[Si](C)(C)CCF,1.505
benzyl,FCCCc1ccccc1,1.508
2-hydroxyethyl,OCCCCF,1.508
isopropyl,CC(C)CCF,1.509
4-methylphenyl,Cc1ccc(CCF)cc1,1.514

Length of the C=O bond:

substituent,molecule,length of the C=O bond (Å)
cyano,N#CCC(=O)Nc1cccc(C#N)c1,1.211
ethynyl,C#CCC(=O)Nc1cccc(C#N)c1,1.214
mercapto,N#Cc1cccc(NC(=O)CS)c1,1.215
dimethylamino,CN(C)CC(=O)Nc1cccc(C#N)c1,1.215
hydroxymethyl,N#Cc1cccc(NC(=O)CCO)c1,1.216